Computed positions (Å) and forces (meV/Å, ±9), a distorted molecule. Atoms in the order of the SMILES, hydrogens last

C=CCc1cccs1

Energy above the relaxed shape: 298 meV

{"atoms": ["C", "C", "C", "C", "C", "C", "C", "S", "H", "H", "H", "H", "H", "H", "H", "H"],
 "positions": [[-1.924, -2.369, 0.119], [-0.674, -1.873, -0.074], [-0.388, -0.689, -0.996], [0.215, 0.5, -0.246], [1.36, 1.099, -0.547], [1.658, 2.148, 0.378], [0.676, 2.342, 1.296], [-0.522, 1.131, 1.171], [-2.075, -3.261, 0.79], [-2.744, -2.036, -0.437], [0.14, -2.255, 0.504], [-1.343, -0.403, -1.427], [0.283, -1.031, -1.73], [2.025, 0.817, -1.375], [2.549, 2.784, 0.267], [0.688, 3.055, 2.136]],
 "forces": [[2296.0, -1426.0, 1090.0], [-1702.0, 463.0, -78.0], [-978.0, 61.0, 2210.0], [-1691.0, -2317.0, -474.0], [1962.0, 1017.0, -238.0], [809.0, 859.0, -782.0], [527.0, 371.0, 1111.0], [-389.0, 151.0, -192.0], [130.0, 1186.0, -736.0], [-1101.0, 567.0, -636.0], [444.0, -222.0, 190.0], [19.0, 71.0, -359.0], [876.0, -57.0, -1145.0], [-513.0, 134.0, 442.0], [-560.0, -329.0, 264.0], [-130.0, -529.0, -666.0]]}